**Calculated isomers (isolated molecules, 298.15 K)**

C6H9NO3 (±0.2 kcal/mol)

| isomer | ΔH relative to the lowest isomer listed (kcal/mol) |
| --- | --- |
| NC(=O)C/C=C/C(=O)CO | 1.4 |
| NC(=O)C/C=C\C(=O)CO | 0.0 |

C6H10ClOP (±0.4 kcal/mol)

| isomer | ΔH relative to the lowest isomer listed (kcal/mol) |
| --- | --- |
| CP(C)C(=C=O)CCCl | 0.0 |
| CP(C)/C=C/[C@@H](Cl)C=O | 7.0 |
| CP(C)/C=C/C(=O)CCl | 1.2 |

C5H6O3S2 (±0.5 kcal/mol)

| isomer | ΔH relative to the lowest isomer listed (kcal/mol) |
| --- | --- |
| CS(=O)(=O)c1ccc(S)o1 | 10.5 |
| CS(=O)(=O)c1ccc(O)s1 | 0.0 |